**Bonds broken and formed (calculated, isolated molecules, 298.15 K, bond dissociation enthalpies in kJ/mol, from a machine-learned potential, ±2 kJ/mol)**

COC(=O)CC(C)COC(C)=O + Cl -> COC(=O)CC(C)COC(=O)CCl + [H][H]: ΔH 87 kJ/mol
  broken: C-H in COC(=O)CC(C)COC(C)=O 415, Cl-H in Cl 431
  formed: C-Cl in COC(=O)CC(C)COC(=O)CCl 324, H-H in [H][H] 435

CC(=O)Nc1c[nH]c2cc(CN)ccc12 + Cl -> CC(=O)Nc1c[nH]c2cc(C(N)Cl)ccc12 + [H][H]: ΔH 40 kJ/mol
  broken: C-H in CC(=O)Nc1c[nH]c2cc(CN)ccc12 338, Cl-H in Cl 431
  formed: C-Cl in CC(=O)Nc1c[nH]c2cc(C(N)Cl)ccc12 294, H-H in [H][H] 435